## Calculated enthalpies of homolysis (gas phase, 298.15 K, some bonds left out, from a machine-learned potential, ±0.02 eV)

### N#CCC(=S)c1ccc(F)cc1

bond	radicals formed	enthalpy of homolysis (eV)
C-F	N#CCC(=S)c1cc[c]cc1 + fluorine atom, [F]	5.501
C-H	N#CCC(=S)c1c[c]c(F)cc1 + hydrogen atom, [H]	5.007
C-H	N#CCC(=S)c1[c]cc(F)cc1 + hydrogen atom, [H]	4.846
C-C	N#CC[C]=S + Fc1cc[c]cc1	4.429
C-C	[C]#N + [CH2]C(=S)c1ccc(F)cc1	4.365
C-H	N#C[CH]C(=S)c1ccc(F)cc1 + hydrogen atom, [H]	3.501
C-C	[CH2]C#N + Fc1ccc([C]=S)cc1	3.162

### CC(C)CC(O)=C=O

bond	radicals formed	enthalpy of homolysis (eV)
C-H	[CH2]C(C)CC(O)=C=O + hydrogen atom, [H]	4.434
C-H	C[C](C)CC(O)=C=O + hydrogen atom, [H]	4.232
C-C	methyl radical, [CH3] + C[CH]CC(O)=C=O	3.872
C-O	CC(C)C[C]=C=O + hydroxyl radical, [OH]	3.768
C-C	[CH2]C(C)C + O=C=[C]O	3.650
C-H	CC(C)[CH]C(O)=C=O + hydrogen atom, [H]	3.489
O-H	CC(C)CC([O])=C=O + hydrogen atom, [H]	2.973
C-C	isopropyl radical, C[CH]C + [CH2]C(O)=C=O	2.834

### CP(C)n1ccnn1

bond	radicals formed	enthalpy of homolysis (eV)
C-H	CP(C)n1[c]cnn1 + hydrogen atom, [H]	5.252
C-H	CP(C)n1c[c]nn1 + hydrogen atom, [H]	5.187
C-H	[CH2]P(C)n1ccnn1 + hydrogen atom, [H]	4.336
N-P	C[P]C + C1=CN=N[N]1	3.823
C-P	methyl radical, [CH3] + C[P]n1ccnn1	3.225

### C1CNc2[nH]nnc2C1

bond	radicals formed	enthalpy of homolysis (eV)
C-H	[CH]1CNc2[nH]nnc2C1 + hydrogen atom, [H]	4.348
C-H	[CH]1CCc2nn[nH]c2N1 + hydrogen atom, [H]	4.028
C-H	[CH]1CCNc2[nH]nnc21 + hydrogen atom, [H]	3.872
N-H	C1CNC2=C(C1)N=N[N]2 + hydrogen atom, [H]	3.678
N-H	C1C[N]c2[nH]nnc2C1 + hydrogen atom, [H]	3.510

### NCc1ccc2cc(CN)oc2c1

bond	radicals formed	enthalpy of homolysis (eV)
C-H	NCc1ccc2[c]c(CN)oc2c1 + hydrogen atom, [H]	5.200
C-H	NCc1[c]c2oc(CN)cc2cc1 + hydrogen atom, [H]	4.979
C-H	NCc1c[c]c2cc(CN)oc2c1 + hydrogen atom, [H]	4.910
C-H	NCc1[c]cc2cc(CN)oc2c1 + hydrogen atom, [H]	4.902
C-C	NCc1ccc2c[c]oc2c1 + [CH2]N	4.551
N-H	[NH]Cc1cc2ccc(CN)cc2o1 + hydrogen atom, [H]	4.398
N-H	[NH]Cc1ccc2cc(CN)oc2c1 + hydrogen atom, [H]	4.330
C-C	[CH2]N + NCc1cc2cc[c]cc2o1	4.142
C-H	N[CH]c1cc2ccc(CN)cc2o1 + hydrogen atom, [H]	3.457
C-H	N[CH]c1ccc2cc(CN)oc2c1 + hydrogen atom, [H]	3.454
C-N	amino radical, [NH2] + [CH2]c1ccc2cc(CN)oc2c1	3.138
C-N	[CH2]c1cc2ccc(CN)cc2o1 + amino radical, [NH2]	3.026

### COC(=O)CC(=O)c1cccc([N+](=O)[O-])c1

bond	radicals formed	enthalpy of homolysis (eV)
C-H	COC(=O)CC(=O)c1cc[c]c([N+](=O)[O-])c1 + hydrogen atom, [H]	5.023
C-H	COC(=O)CC(=O)c1[c]c([N+](=O)[O-])ccc1 + hydrogen atom, [H]	4.959
C-H	COC(=O)CC(=O)c1c[c]cc([N+](=O)[O-])c1 + hydrogen atom, [H]	4.931
C-H	COC(=O)CC(=O)c1[c]ccc([N+](=O)[O-])c1 + hydrogen atom, [H]	4.916
C-O	methoxy radical, C[O] + O=[C]CC(=O)c1cccc([N+](=O)[O-])c1	4.373
C-H	[CH2]OC(=O)CC(=O)c1cccc([N+](=O)[O-])c1 + hydrogen atom, [H]	4.346
C-C	COC(=O)C[C]=O + O=[N+]([O-])c1c[c]ccc1	4.277
C-H	COC(=O)[CH]C(=O)c1cccc([N+](=O)[O-])c1 + hydrogen atom, [H]	4.146
C-O	methyl radical, [CH3] + [O]C(=O)CC(=O)c1cccc([N+](=O)[O-])c1	3.889
C-C	CO[C]=O + [CH2]C(=O)c1cccc([N+](=O)[O-])c1	3.726
C-C	[CH2]C(=O)OC + O=[C]c1cccc([N+](=O)[O-])c1	3.456
C-N	COC(=O)CC(=O)c1c[c]ccc1 + O=[N+][O-]	3.147

### O=CCOC=CCF

bond	radicals formed	enthalpy of homolysis (eV)
C-H	O=CCOC=[C]CF + hydrogen atom, [H]	4.838
C-H	O=CCO[C]=CCF + hydrogen atom, [H]	4.815
C-C	[CH]=COCC=O + [CH2]F	4.488
C-O	[O]CC=O + [CH]=CCF	4.395
C-F	[CH2]C=COCC=O + fluorine atom, [F]	4.231
C-H	O=[C]COC=CCF + hydrogen atom, [H]	3.917
C-H	O=C[CH]OC=CCF + hydrogen atom, [H]	3.743
C-H	O=CCOC=C[CH]F + hydrogen atom, [H]	3.738
C-C	formyl radical, [CH]=O + [CH2]OC=CCF	3.463
C-O	[CH2]C=O + [O]C=CCF	2.389

### CSCOO

bond	radicals formed	enthalpy of homolysis (eV)
C-H	[CH2]SCOO + hydrogen atom, [H]	4.127
O-H	CSCO[O] + hydrogen atom, [H]	3.802
C-S	methyl radical, [CH3] + OOC[S]	3.233
C-O	[CH2]SC + [O]O	2.783
O-O	CSC[O] + hydroxyl radical, [OH]	1.900